# Reaction thermochemistry, computed (isolated molecules, 298.15 K, from a machine-learned potential, ±0.03 eV)

| reaction | type | reaction enthalpy (eV) |
| --- | --- | --- |
| C=CC1CCC(=O)C(N)C1 + C → C=C + CC1CCC(=O)C(N)C1 | exchange of groups with methane | 0.197 |
| C=CC1CCC(=O)C(N)C1 + CN → C=CC1CCC(=NC)C(N)C1 + O | imine formation with methylamine | -0.013 |
| C=CC1CCC(=O)C(SC)C1 + BrBr → CSC1CC(C(Br)CBr)CCC1=O | addition of bromine to the C=C bond | -1.115 |
| C=CC1CCC(=O)C(SC)C1 + [H][H] → C=CC1CCC(O)C(SC)C1 | hydrogenation of the C=O bond | -0.717 |
| C=CC1CCC(=O)C([N+](=O)[O-])C1 + Br → O=C1CCC(CCBr)CC1[N+](=O)[O-] | addition of hydrogen bromide to the C=C bond | -0.741 |
| C=CC1CCC(=O)C([N+](=O)[O-])C1 + CN → C=CC1CCC(=NC)C([N+](=O)[O-])C1 + O | imine formation with methylamine | -0.075 |
| C=CC1CCC(=O)C(c2ccccc2)C1 + C → C=C + CC1CCC(=O)C(c2ccccc2)C1 | exchange of groups with methane | 0.200 |
| C=CC1CCC(=O)C(c2ccccc2)C1 + ClCl → C=CC1(Cl)CCC(=O)C(c2ccccc2)C1 + Cl | chlorination of a saturated carbon | -1.385 |
| C=CC1CCC(=O)CC1 + O → O=C1CCC(CCO)CC1 | addition of water to the C=C bond | -0.323 |
| C=CC1CCC(=O)CC1 + BrBr → O=C1CCC(C(Br)CBr)CC1 | addition of bromine to the C=C bond | -1.272 |
| C=CC1CCCCC1=O + [H][H] → C=CC1CCCCC1O | hydrogenation of the C=O bond | -0.741 |
| C=CC1CCCCC1=O + NO → C=CC1CCCCC1=NO + O | oxime formation | -0.456 |
| CC(=O)C1CC(C(C)C)CCC1=O + O → CC(C)C1CCC(=O)C(C(C)(O)O)C1 | hydration of the carbonyl group | -0.318 |
| CC(=O)C1CC(C(C)C)CCC1=O + CN → CN=C1CCC(C(C)C)CC1C(C)=O + O | imine formation with methylamine | -0.049 |
| CC(=O)C1CC(C(F)(F)F)CCC1=O + CN → CN=C1CCC(C(F)(F)F)CC1C(C)=O + O | imine formation with methylamine | -0.059 |
| CC(=O)C1CC(C(F)(F)F)CCC1=O + NO → CC(=NO)C1CC(C(F)(F)F)CCC1=O + O | oxime formation | -0.457 |
| CC(=O)C1CC(C)CCC1=O + CO → COC1(O)CCC(C)CC1C(C)=O | addition of methanol to the carbonyl group | -0.538 |
| CC(=O)C1CC(C)CCC1=O + ClCl → CC(=O)C1(Cl)CC(C)CCC1=O + Cl | chlorination of a saturated carbon | -1.219 |
| CC(=O)C1CC(C=O)CCC1=O + C → C=O + CC(=O)C1CC(C)CCC1=O | exchange of groups with methane | 0.424 |
| CC(=O)C1CC(C=O)CCC1=O + O → CC(O)(O)C1CC(C=O)CCC1=O | hydration of the carbonyl group | -0.250 |
| CC(=O)C1CC(Cl)CCC1=O + C#N → CC(O)(C#N)C1CC(Cl)CCC1=O | addition of hydrogen cyanide to the carbonyl group | -0.556 |
| CC(=O)C1CC(Cl)CCC1=O + CN → CN=C(C)C1CC(Cl)CCC1=O + O | imine formation with methylamine | -0.057 |
| CC(=O)C1CC(F)CCC1=O + ClCl → CC(=O)C1(Cl)CC(F)CCC1=O + Cl | chlorination of a saturated carbon | -1.136 |
| CC(=O)C1CC(F)CCC1=O + CO → COC1(O)CCC(F)CC1C(C)=O | addition of methanol to the carbonyl group | -0.623 |